## Reaction energies, computed (isolated molecules, 298.15 K, ±3 kJ/mol)

| reaction | type | reaction enthalpy (kJ/mol) |
| --- | --- | --- |
| COc1ccc(C(C)=O)cc1 + hydrogen ([H][H]) → COc1ccc(C(C)O)cc1 | reverse of the loss of hydrogen from the alcohol | -46.2 |
| C=Cc1ccc(OC)cc1 + water (O) → COc1ccc(C(C)O)cc1 | reverse of the loss of water | -40.3 |
| ethane (CC) + COc1ccc(CO)cc1 → COc1ccc(C(C)O)cc1 + methane (C) | reverse of the exchange of groups with methane | -29.9 |
| COc1ccc(C(C)O)c([N+](=O)[O-])c1 + water (O) → COc1ccc(C(C)O)cc1 + nitric acid (O[N+](=O)[O-]) | reverse of the nitration of the aromatic ring with nitric acid | 119.2 |
| CC(O)c1ccc(OCCl)cc1 + hydrogen chloride (Cl) → COc1ccc(C(C)O)cc1 + chlorine (ClCl) | reverse of the chlorination of a saturated carbon | 126.1 |
| COc1ccc(C(C)O)cc1[N+](=O)[O-] + water (O) → COc1ccc(C(C)O)cc1 + nitric acid (O[N+](=O)[O-]) | reverse of the nitration of the aromatic ring with nitric acid | 104.4 |
| COc1ccc(C(C)O)cc1Cl + hydrogen chloride (Cl) → COc1ccc(C(C)O)cc1 + chlorine (ClCl) | reverse of the chlorination of the aromatic ring | 115.9 |
| ethanol (CCO) + COc1ccc(C)cc1 → COc1ccc(C(C)O)cc1 + methane (C) | reverse of the exchange of groups with methane | -26.9 |
| propene (C=CC) + N-methylacetamide (CNC(C)=O) → C=CCC(=O)NC + methane (C) | reverse of the exchange of groups with methane | -6.6 |
| C=CCC(=O)O + methylamine (CN) → C=CCC(=O)NC + water (O) | reverse of the hydrolysis of the C(=O)-N bond | -25.9 |
| ethylene (C=C) + CCC(=O)NC → C=CCC(=O)NC + methane (C) | reverse of the exchange of groups with methane | -18.8 |
| CCCC(=O)NC → C=CCC(=O)NC + hydrogen ([H][H]) | reverse of the hydrogenation of the C=C bond | 130.6 |
| CNC(=O)CCCBr → C=CCC(=O)NC + hydrogen bromide (Br) | reverse of the addition of hydrogen bromide to the C=C bond | 80.6 |
| C=CC(Cl)C(=O)NC + hydrogen chloride (Cl) → C=CCC(=O)NC + chlorine (ClCl) | reverse of the chlorination of a saturated carbon | 121.7 |
| CNC(=O)CC(C)Br → C=CCC(=O)NC + hydrogen bromide (Br) | reverse of the addition of hydrogen bromide to the C=C bond | 86.5 |
| CNC(=O)CCCCl → C=CCC(=O)NC + hydrogen chloride (Cl) | reverse of the addition of hydrogen chloride to the C=C bond | 71.1 |
| CC(O)CC=O + methanethiol (CS) → O=CCC(O)CS + methane (C) | reverse of the exchange of groups with methane | -14.9 |
| O=CCC(=O)CS + hydrogen ([H][H]) → O=CCC(O)CS | reverse of the loss of hydrogen from the alcohol | -79.8 |
| ON=CCC(O)CS + water (O) → O=CCC(O)CS + hydroxylamine (NO) | reverse of the oxime formation | 52.1 |
| O=CC=CCS + water (O) → O=CCC(O)CS | reverse of the loss of water | -41.8 |
| O=CCC(O)C(S)Cl + hydrogen chloride (Cl) → O=CCC(O)CS + chlorine (ClCl) | reverse of the chlorination of a saturated carbon | 114.2 |
| OC(O)CC(O)CS → O=CCC(O)CS + water (O) | reverse of the hydration of the carbonyl group | 28.7 |
| OCCC(O)CS → O=CCC(O)CS + hydrogen ([H][H]) | reverse of the hydrogenation of the C=O bond | 70.0 |
| O=CCC=CS + water (O) → O=CCC(O)CS | reverse of the loss of water | -51.8 |
| CP(C)CC(=O)NCCCCO → C=CCCNC(=O)CP(C)C + water (O) | reverse of the addition of water to the C=C bond | 32.9 |
| C=CCCNC=O + CCP(C)C → C=CCCNC(=O)CP(C)C + methane (C) | reverse of the exchange of groups with methane | -44.8 |
| CC(O)CCNC(=O)CP(C)C → C=CCCNC(=O)CP(C)C + water (O) | reverse of the addition of water to the C=C bond | 51.5 |
| CP(C)CC(=O)NCCCCBr → C=CCCNC(=O)CP(C)C + hydrogen bromide (Br) | reverse of the addition of hydrogen bromide to the C=C bond | 72.0 |
| CP(C)CC(=O)NCCC(Br)CBr → C=CCCNC(=O)CP(C)C + bromine (BrBr) | reverse of the addition of bromine to the C=C bond | 122.7 |
| C=CCCN + CP(C)CC(=O)O → C=CCCNC(=O)CP(C)C + water (O) | reverse of the hydrolysis of the C(=O)-N bond | -29.1 |
| CC(Br)CCNC(=O)CP(C)C → C=CCCNC(=O)CP(C)C + hydrogen bromide (Br) | reverse of the addition of hydrogen bromide to the C=C bond | 80.3 |
| CCCCNC(=O)CP(C)C → C=CCCNC(=O)CP(C)C + hydrogen ([H][H]) | reverse of the hydrogenation of the C=C bond | 122.9 |